**Bond dissociation enthalpy by substituent (calculated, gas phase, 298.15 K, from a machine-learned potential, ±0.5 kcal/mol)**

| substituent | molecule | product | bond dissociation enthalpy (kcal/mol) |
| --- | --- | --- | --- |
| methylthio | CSCCCC(=O)N=[N+]=[N-] | CS[CH]CCC(=O)N=[N+]=[N-] + [H] | 93.6 |
| dimethylamino | CN(C)CCCC(=O)N=[N+]=[N-] | CN(C)[CH]CCC(=O)N=[N+]=[N-] + [H] | 92.9 |
| methylsulfonyl | CS(=O)(=O)CCCC(=O)N=[N+]=[N-] | CS(=O)(=O)[CH]CCC(=O)N=[N+]=[N-] + [H] | 100.6 |
| isopropyl | CC(C)CCCC(=O)N=[N+]=[N-] | CC(C)[CH]CCC(=O)N=[N+]=[N-] + [H] | 99.4 |
| chloro | [N-]=[N+]=NC(=O)CCCCl | [N-]=[N+]=NC(=O)CC[CH]Cl + [H] | 98.0 |
| nitro | [N-]=[N+]=NC(=O)CCC[N+](=O)[O-] | [N-]=[N+]=NC(=O)CC[CH][N+](=O)[O-] + [H] | 97.9 |
| H | CCCC(=O)N=[N+]=[N-] | [CH2]CCC(=O)N=[N+]=[N-] + [H] | 101.8 |

| substituent | molecule | product | bond dissociation enthalpy (kcal/mol) |
| --- | --- | --- | --- |
| acetamido | CC(=O)NC(CC=O)CCN | [CH2]C(CCN)NC(C)=O + [CH]=O | 83.8 |
| H | NCCCCC=O | [CH2]CCCN + [CH]=O | 84.3 |
| dihydroxyboryl | NCCC(CC=O)B(O)O | [CH2]C(CCN)B(O)O + [CH]=O | 83.2 |
| aminomethyl | NCCC(CN)CC=O | [CH2]C(CN)CCN + [CH]=O | 83.6 |
| amino | NCCC(N)CC=O | [CH2]C(N)CCN + [CH]=O | 84.1 |
| trifluoromethyl | NCCC(CC=O)C(F)(F)F | [CH2]C(CCN)C(F)(F)F + [CH]=O | 83.8 |
| 4-fluorophenyl | NCCC(CC=O)c1ccc(F)cc1 | [CH2]C(CCN)c1ccc(F)cc1 + [CH]=O | 82.9 |

| substituent | molecule | product | bond dissociation enthalpy (kcal/mol) |
| --- | --- | --- | --- |
| acetamido | CC(=O)NC(N)C(=O)OCCl | CC(=O)NC([NH])C(=O)OCCl + [H] | 102.6 |
| acetyl | CC(=O)C(N)C(=O)OCCl | CC(=O)C([NH])C(=O)OCCl + [H] | 101.7 |
| isopropyl | CC(C)C(N)C(=O)OCCl | CC(C)C([NH])C(=O)OCCl + [H] | 100.3 |
| carbamoyl | NC(=O)C(N)C(=O)OCCl | [NH]C(C(N)=O)C(=O)OCCl + [H] | 102.2 |
| benzyl | NC(Cc1ccccc1)C(=O)OCCl | [NH]C(Cc1ccccc1)C(=O)OCCl + [H] | 101.8 |
| cyano | N#CC(N)C(=O)OCCl | N#CC([NH])C(=O)OCCl + [H] | 103.4 |
| methylsulfonyl | CS(=O)(=O)C(N)C(=O)OCCl | CS(=O)(=O)C([NH])C(=O)OCCl + [H] | 105.2 |
| ethyl | CCC(N)C(=O)OCCl | CCC([NH])C(=O)OCCl + [H] | 101.2 |
| cyclopropyl | NC(C(=O)OCCl)C1CC1 | [NH]C(C(=O)OCCl)C1CC1 + [H] | 101.6 |
| ethynyl | C#CC(N)C(=O)OCCl | C#CC([NH])C(=O)OCCl + [H] | 103.1 |
| carboxy | NC(C(=O)O)C(=O)OCCl | [NH]C(C(=O)O)C(=O)OCCl + [H] | 103.3 |
| methoxy | COC(N)C(=O)OCCl | COC([NH])C(=O)OCCl + [H] | 105.3 |
| methyl | CC(N)C(=O)OCCl | CC([NH])C(=O)OCCl + [H] | 101.6 |
| hydroxymethyl | NC(CO)C(=O)OCCl | [NH]C(CO)C(=O)OCCl + [H] | 102.4 |
| amino | NC(N)C(=O)OCCl | [NH]C(N)C(=O)OCCl + [H] | 102.7 |
| tert-butyl | CC(C)(C)C(N)C(=O)OCCl | CC(C)(C)C([NH])C(=O)OCCl + [H] | 101.1 |
| chloro | NC(Cl)C(=O)OCCl | [NH]C(Cl)C(=O)OCCl + [H] | 105.2 |
| hydroxy | NC(O)C(=O)OCCl | [NH]C(O)C(=O)OCCl + [H] | 102.9 |
| aminomethyl | NCC(N)C(=O)OCCl | [NH]C(CN)C(=O)OCCl + [H] | 102.5 |
| phenyl | NC(C(=O)OCCl)c1ccccc1 | [NH]C(C(=O)OCCl)c1ccccc1 + [H] | 101.3 |
| vinyl | C=CC(N)C(=O)OCCl | C=CC([NH])C(=O)OCCl + [H] | 102.2 |
| formyl | NC(C=O)C(=O)OCCl | [NH]C(C=O)C(=O)OCCl + [H] | 103.4 |
| methoxycarbonyl | COC(=O)C(N)C(=O)OCCl | COC(=O)C([NH])C(=O)OCCl + [H] | 103.2 |
| trifluoromethyl | NC(C(=O)OCCl)C(F)(F)F | [NH]C(C(=O)OCCl)C(F)(F)F + [H] | 105.0 |
| bromo | NC(Br)C(=O)OCCl | [NH]C(Br)C(=O)OCCl + [H] | 104.9 |
| H | NCC(=O)OCCl | [NH]CC(=O)OCCl + [H] | 99.5 |
| acetoxy | CC(=O)OC(N)C(=O)OCCl | CC(=O)OC([NH])C(=O)OCCl + [H] | 103.7 |
| methylthio | CSC(N)C(=O)OCCl | CSC([NH])C(=O)OCCl + [H] | 101.8 |
| nitro | NC(C(=O)OCCl)[N+](=O)[O-] | [NH]C(C(=O)OCCl)[N+](=O)[O-] + [H] | 105.5 |
| mercapto | NC(S)C(=O)OCCl | [NH]C(S)C(=O)OCCl + [H] | 101.7 |
| fluoro | NC(F)C(=O)OCCl | [NH]C(F)C(=O)OCCl + [H] | 106.2 |
| dimethylamino | CN(C)C(N)C(=O)OCCl | CN(C)C([NH])C(=O)OCCl + [H] | 103.4 |